## Proton affinities, computed (isolated molecules, 298.15 K, machine-learned potential, ±0.6 kcal/mol)

### CC(=O)Oc1cccc(OCS(C)(=O)=O)c1

ion formed: atom, proton affinity (kcal/mol)
CC(=O)Oc1cccc(OCS(C)(=O)=[OH+])c1: O, 208.6
CC(=[OH+])Oc1cccc(OCS(C)(=O)=O)c1: O, 200.3
CC(=O)Oc1cccc([OH+]CS(C)(=O)=O)c1: O, 187.8

### CC(=O)Oc1cccc(OCS)c1

CC(=O)Oc1cccc(OC[SH2+])c1: S, 196.6
CC(=O)Oc1cccc([OH+]CS)c1: O, 190.4
CC(=O)[OH+]c1cccc(OCS)c1: O, 183.2

### CC(=O)Oc1cccc(OCc2ccccc2)c1

CC(=[OH+])Oc1cccc(OCc2ccccc2)c1: O, 206.3
CC(=O)Oc1cccc([OH+]Cc2ccccc2)c1: O, 196.9
CC(=O)[OH+]c1cccc(OCc2ccccc2)c1: O, 184.9

### CC(=O)c1cccc(OCC#N)c1

CC(=[OH+])c1cccc(OCC#N)c1: O, 203.6
CC(=O)c1cccc(OCC#[NH+])c1: N, 187.1
CC(=O)c1cccc([OH+]CC#N)c1: O, 173.5

### CC(=O)c1cccc(OCC(=O)O)c1

CC(=[OH+])c1cccc(OCC(=O)O)c1: O, 206.4
CC(=O)c1cccc(OCC(O)=[OH+])c1: O, 193.8
CC(=O)c1cccc([OH+]CC(=O)O)c1: O, 190.9

### CC(=O)c1cccc(OCC(F)(F)F)c1

CC(=[OH+])c1cccc(OCC(F)(F)F)c1: O, 202.5
CC(=O)c1cccc([OH+]CC(F)(F)F)c1: O, 176.6